Deprotonation enthalpy by substituent (computed, isolated molecules, 298.15 K, from a machine-learned potential, ±1.8 kJ/mol)

substituent	molecule	product	deprotonation enthalpy (kJ/mol)
methylsulfonyl	CS(=O)(=O)CCO	CS(=O)(=O)[CH-]CO	1507.6
carbamoyl	NC(=O)CCO	NC(=O)[CH-]CO	1540.6
cyano	N#CCCO	N#C[CH-]CO	1521.8
carboxy	O=C(O)CCO	O=C(O)[CH-]CO	1515.6
methylsulfinyl	CS(=O)CCO	CS(=O)[CH-]CO	1538.3
formyl	O=CCCO	O=C[CH-]CO	1490.9
methoxycarbonyl	COC(=O)CCO	COC(=O)[CH-]CO	1528.7
acetyl	CC(=O)CCO	CC(=O)[CH-]CO	1501.9
nitro	O=[N+]([O-])CCO	O=[N+]([O-])[CH-]CO	1453.6